A relaxed molecule, calculated positions (pm). Atoms in the order of the SMILES, hydrogens last

atom x y z
O1 90.1 48.3 220.0
C2 51.4 -10.0 121.8
C3 138.6 -86.1 23.0
C4 275.6 -24.8 10.3
F5 353.6 -103.5 -73.4
C6 53.1 -89.3 -103.5
C7 -90.4 -102.0 -50.7
C8 -94.2 -13.5 74.2
C9 -140.0 128.7 51.1
C10 -251.8 163.1 -35.8
O11 -116.8 183.5 -79.0
H12 149.2 -187.5 62.9
H13 325.0 -18.7 107.0
H14 269.9 74.8 -33.7
H15 81.1 -169.8 -170.9
H16 63.7 5.4 -156.7
H17 -163.7 -73.1 -125.7
H18 -110.7 -205.4 -22.6
H19 -155.0 -54.8 154.8
H20 -115.8 196.5 132.3
H21 -305.1 84.8 -88.4
H22 -307.6 253.9 -16.8

Bonds of each atom but hydrogen, with their lengths:
O1: C2 120.6
C2: O1 120.6, C3 152.2, C8 153.2
C3: C2 152.2, C4 150.6, C6 152.7, H12 109.5
C4: C3 150.6, F5 138.9, H13 108.8, H14 109.0
F5: C4 138.9
C6: C3 152.7, C7 153.4, H15 108.7, H16 109.1
C7: C6 153.4, C8 153.1, H17 108.8, H18 109.1
C8: C2 153.2, C7 153.1, C9 151.2, H19 109.1
C9: C8 151.2, C10 145.7, O11 143.1, H20 108.5
C10: C9 145.7, O11 143.2, H21 108.3, H22 108.3
O11: C9 143.1, C10 143.2

Double bond: O1=C2

C3 [C@H]: H12, C4, C6 anticlockwise seen from C2

SMILES: O=C1[C@H](CF)CC[C@@H]1[C@@H]1CO1